## Computed bonds broken and formed (isolated molecules, 298.15 K, bond dissociation enthalpies in kcal/mol, ±0.5 kcal/mol)

C#Cc1cccc([N+](=O)[O-])n1 + ammonia, N → C#Cc1cc(N)cc([N+](=O)[O-])n1 + hydrogen, [H][H]
Broken: C-H in C#Cc1cccc([N+](=O)[O-])n1 113.5, N-H in ammonia, N 107.2
Formed: C-N in C#Cc1cc(N)cc([N+](=O)[O-])n1 108.6, H-H in hydrogen, [H][H] 104.1
ΔH = 220.7 - 212.7 = 8.0 kcal/mol